Relaxed molecules: calculated positions (Å); atoms in no particular order

atom  x (Å)   y (Å)   z (Å)
H1    3.654   -0.146  -2.424
O2    -3.911  0.932   2.498
C3    -1.946  -0.592  1.975
H4    3.804   1.011   -3.766
H5    -1.611  1.693   -0.287
C6    3.117   0.369   -3.224
N7    -3.318  -0.152  0.488
H8    0.258   2.563   -1.656
C9    0.320   -0.499  2.452
C10   1.467   0.420   2.726
H11   2.340   -0.162  2.998
H12   -0.078  -2.271  -0.748
O13   -0.840  0.194   2.359
H14   1.772   -1.418  -2.106
O15   2.117   1.221   -2.701
C16   -0.018  -1.210  -0.953
H17   1.672   0.988   1.819
C18   -0.984  -0.360  -0.431
H19   -2.053  -1.464  2.615
C20   1.134   0.639   -1.968
H21   1.210   1.125   3.512
H22   -2.211  -1.974  0.254
H23   2.692   -0.367  -3.908
C24   -2.066  -0.911  0.447
O25   0.381   -1.692  2.303
C26   1.040   -0.727  -1.718
C27   -3.231  0.238   1.797
H28   -4.009  0.043   -0.217
C29   0.169   1.507   -1.450
C30   -0.874  1.010   -0.689

Bonds of each atom but hydrogen, with their lengths:
O2: C27 1.198
C3: O13 1.410, H19 1.087, C24 1.566, C27 1.540
C6: H1 1.093, H4 1.085, O15 1.414, H23 1.091
N7: C24 1.465, C27 1.369, H28 1.006
C9: C10 1.495, O13 1.354, O25 1.204
C10: C9 1.495, H11 1.084, H17 1.090, H21 1.087
O13: C3 1.410, C9 1.354
O15: C6 1.414, C20 1.357
C16: H12 1.082, C18 1.389, C26 1.392
C18: C16 1.389, C24 1.498, C30 1.398
C20: O15 1.357, C26 1.392, C29 1.397
C24: C3 1.566, N7 1.465, C18 1.498, H22 1.090
O25: C9 1.204
C26: H14 1.079, C16 1.392, C20 1.392
C27: O2 1.198, C3 1.540, N7 1.369
C29: H8 1.080, C20 1.397, C30 1.383
C30: H5 1.082, C18 1.398, C29 1.383

Double bonds: O2=C27, C9=O25
Aromatic bonds: C16:C18, C16:C26, C18:C30, C20:C26, C20:C29, C29:C30

SMILES: COc1ccc([C@@H]2NC(=O)[C@@H]2OC(C)=O)cc1

Atoms in the order of the SMILES: C6, O15, C20, C29, C30, C18, C24, N7, C27, O2, C3, O13, C9, C10, O25, C16, C26

---

atom  x (Å)   y (Å)   z (Å)
C1    2.326   1.529   0.714
O2    -3.340  1.871   1.932
C3    -1.644  -0.609  0.018
C4    2.095   0.296   -0.119
H5    -3.053  -2.275  -0.382
H6    -3.334  0.054   -1.255
H7    -1.840  -0.678  2.155
C8    2.101   -0.971  0.462
C9    1.823   0.406   -1.483
C10   -2.337  -0.221  1.300
C11   -2.174  -1.775  -0.762
H12   1.362   -2.863  -2.255
H13   -0.569  -0.500  0.010
H14   1.249   3.268   1.437
C15   1.564   -1.983  -1.660
H16   -1.741  -0.077  -2.134
C17   -0.027  1.603   1.571
O18   0.153   0.777   2.424
C19   1.555   -0.723  -2.249
H20   3.097   2.151   0.256
C21   1.841   -2.105  -0.303
H22   -1.456  -2.415  -1.250
H23   2.678   1.243   1.704
O24   -1.258  2.000   1.158
C25   1.054   2.365   0.854
H26   1.348   -0.620  -3.306
C27   -2.343  -0.375  -1.290
H28   -3.374  -0.554  1.294
H29   1.819   1.383   -1.952
H30   1.848   -3.080  0.163
C31   -2.393  1.265   1.541
H32   2.293   -1.065  1.522
H33   0.675   2.682   -0.115

Bonds of each atom but hydrogen, with their lengths:
C1: C4 1.506, H20 1.091, H23 1.089, C25 1.529
O2: C31 1.190
C3: C10 1.508, C11 1.500, H13 1.081, C27 1.501
C4: C1 1.506, C8 1.394, C9 1.395
C8: C4 1.394, C21 1.392, H32 1.081
C9: C4 1.395, C19 1.390, H29 1.084
C10: C3 1.508, H7 1.089, H28 1.089, C31 1.506
C11: C3 1.500, H5 1.080, H22 1.079, C27 1.506
C15: H12 1.081, C19 1.391, C21 1.390
C17: O18 1.201, O24 1.358, C25 1.504
O18: C17 1.201
C19: C9 1.390, C15 1.391, H26 1.082
C21: C8 1.392, C15 1.390, H30 1.081
O24: C17 1.358, C31 1.405
C25: C1 1.529, H14 1.092, C17 1.504, H33 1.088
C27: C3 1.501, H6 1.080, C11 1.506, H16 1.079
C31: O2 1.190, C10 1.506, O24 1.405

Double bonds: O2=C31, C17=O18
Aromatic bonds: C4:C8, C4:C9, C8:C21, C9:C19, C15:C19, C15:C21

SMILES: O=C(CCc1ccccc1)OC(=O)CC1CC1

Atoms in the order of the SMILES: O18, C17, C25, C1, C4, C9, C19, C15, C21, C8, O24, C31, O2, C10, C3, C27, C11

---

atom  x (Å)   y (Å)   z (Å)
H1    0.697   -0.131  2.638
C2    -0.501  -0.301  -0.514
H3    1.465   2.075   0.639
C4    -1.854  -0.541  -1.072
C5    -1.828  -0.768  -2.565
C6    1.431   0.523   2.193
C7    1.107   1.070   0.821
H8    -1.185  -1.600  -2.899
H9    1.960   1.164   2.880
H10   -0.999  1.492   0.426
H11   3.186   0.309   0.845
Br12  -2.599  -2.208  -0.333
C13   -0.210  0.773   0.223
O14   -2.450  -0.091  -3.342
H15   -2.562  0.245   -0.828
H16   1.927   -0.988  0.653
H17   0.259   -1.039  -0.748
C18   2.158   0.013   0.982

Bonds of each atom but hydrogen, with their lengths:
C2: C4 1.483, C13 1.335, H17 1.085
C4: C2 1.483, C5 1.510, Br12 1.970, H15 1.086
C5: C4 1.510, H8 1.103, O14 1.204
C6: H1 1.079, C7 1.512, H9 1.078, C18 1.502
C7: H3 1.082, C6 1.512, C13 1.477, C18 1.499
Br12: C4 1.970
C13: C2 1.335, C7 1.477, H10 1.087
O14: C5 1.204
C18: C6 1.502, C7 1.499, H11 1.079, H16 1.079

Double bonds: C2=C13, C5=O14

SMILES: O=C[C@@H](Br)/C=C/C1CC1

Atoms in the order of the SMILES: O14, C5, C4, Br12, C2, C13, C7, C18, C6

---

atom  x (Å)   y (Å)   z (Å)
H1    -1.899  2.323   -0.516
H2    -0.750  1.685   -1.799
H3    -1.305  0.401   0.976
H4    1.729   -2.440  1.725
C5    -1.041  1.711   -0.757
H6    0.596   -0.298  -1.332
C7    1.057   -1.098  0.584
H8    1.818   -0.379  0.898
C9    0.068   -0.604  -0.425
H10   -0.616  -1.415  -0.668
O11   0.047   1.808   0.167
N12   0.986   -2.280  1.048
C13   -0.690  0.584   0.101

Bonds of each atom but hydrogen, with their lengths:
C5: H1 1.081, H2 1.082, O11 1.431, C13 1.459
C7: H8 1.093, C9 1.497, N12 1.272
C9: H6 1.093, C7 1.497, H10 1.088, C13 1.504
O11: C5 1.431, C13 1.430
N12: H4 1.018, C7 1.272
C13: H3 1.085, C5 1.459, C9 1.504, O11 1.430

Double bond: C7=N12

SMILES: N=CC[C@@H]1CO1

Atoms in the order of the SMILES: N12, C7, C9, C13, C5, O11

---

atom  x (Å)   y (Å)   z (Å)
F1    0.232   -1.996  1.913
N2    -0.240  0.536   0.954
C3    1.197   -1.345  1.250
F4    1.962   -2.263  0.649
H5    -1.206  2.393   1.013
F6    -0.430  3.528   -1.103
H7    -1.691  -1.568  -2.105
H8    -1.004  0.088   1.434
H9    1.464   0.194   -0.140
F10   1.953   -0.723  2.151
C11   -0.122  2.259   -0.757
C12   -0.023  -1.134  -0.909
C13   0.608   -0.374  0.235
H14   0.490   1.757   -1.488
C15   -0.569  1.772   0.399
H16   0.629   -1.815  -1.439
C17   -1.293  -0.999  -1.279
H18   -1.959  -0.311  -0.779

Bonds of each atom but hydrogen, with their lengths:
F1: C3 1.340
N2: H8 1.007, C13 1.437, C15 1.394
C3: F1 1.340, F4 1.338, F10 1.330, C13 1.523
F4: C3 1.338
F6: C11 1.351
F10: C3 1.330
C11: F6 1.351, H14 1.077, C15 1.332
C12: C13 1.511, H16 1.082, C17 1.330
C13: N2 1.437, C3 1.523, H9 1.094, C12 1.511
C15: N2 1.394, H5 1.081, C11 1.332
C17: H7 1.079, C12 1.330, H18 1.080

Double bonds: C11=C15, C12=C17

SMILES: C=C[C@@H](N/C=C/F)C(F)(F)F

Atoms in the order of the SMILES: C17, C12, C13, N2, C15, C11, F6, C3, F10, F4, F1

---

atom  x (Å)   y (Å)   z (Å)
H1    1.346   -0.120  0.884
C2    0.867   -0.562  0.009
F3    1.079   2.118   -2.199
H4    -2.910  -0.550  -0.207
O5    -2.716  0.027   0.539
H6    1.542   -1.267  -0.475
B7    -1.463  -0.147  1.009
C8    -0.421  -1.213  0.443
F9    2.482   0.498   -1.964
O10   -1.004  0.601   2.044
H11   -1.651  1.243   2.346
C12   1.543   1.225   -1.347
O13   0.519   0.478   -0.918
Br14  -1.186  -2.253  -1.024
H15   -0.184  -1.949  1.210
F16   2.158   1.872   -0.351

Bonds of each atom but hydrogen, with their lengths:
C2: H1 1.091, H6 1.089, C8 1.507, O13 1.436
F3: C12 1.319
O5: H4 0.963, B7 1.350
B7: O5 1.350, C8 1.595, O10 1.357
C8: C2 1.507, B7 1.595, Br14 1.954, H15 1.089
F9: C12 1.338
O10: B7 1.357, H11 0.960
C12: F3 1.319, F9 1.338, O13 1.338, F16 1.337
O13: C2 1.436, C12 1.338
Br14: C8 1.954
F16: C12 1.337

SMILES: OB(O)[C@@H](Br)COC(F)(F)F

Atoms in the order of the SMILES: O10, B7, O5, C8, Br14, C2, O13, C12, F3, F16, F9

---

atom  x (Å)   y (Å)   z (Å)
H1    -1.410  -2.635  0.890
H2    2.544   -0.792  -0.133
C3    -1.327  -1.697  0.334
H4    4.079   2.424   2.954
C5    -3.223  -1.114  -1.217
C6    -2.265  -2.845  -3.163
H7    3.663   1.125   0.779
C8    -3.912  -1.261  -2.418
C9    -3.435  -2.126  -3.393
H10   -3.968  -2.240  -4.326
H11   3.411   3.718   0.832
H12   -1.793  -0.909  0.936
H13   -0.666  -3.250  -1.785
H14   -1.886  -3.517  -3.919
C15   1.990   -0.084  0.471
N16   0.090   -1.455  0.115
C17   0.578   -0.404  0.649
H18   1.783   3.803   0.129
H19   -3.594  -0.435  -0.461
C20   2.603   0.994   0.988
P21   1.809   2.270   2.016
H22   -0.028  0.284   1.245
H23   3.001   1.447   3.970
C24   -2.057  -1.836  -0.978
C25   2.345   3.746   1.060
H26   2.131   4.642   1.642
C27   3.068   2.342   3.354
H28   -4.818  -0.696  -2.590
C29   -1.580  -2.701  -1.963
H30   2.867   3.207   3.986

Bonds of each atom but hydrogen, with their lengths:
C3: H1 1.094, H12 1.096, N16 1.454, C24 1.508
C5: C8 1.392, H19 1.082, C24 1.392
C6: C9 1.392, H14 1.080, C29 1.389
C8: C5 1.392, C9 1.388, H28 1.082
C9: C6 1.392, C8 1.388, H10 1.081
C15: H2 1.083, C17 1.459, C20 1.344
N16: C3 1.454, C17 1.276
C17: C15 1.459, N16 1.276, H22 1.094
C20: H7 1.088, C15 1.344, P21 1.821
P21: C20 1.821, C25 1.838, C27 1.839
C24: C3 1.508, C5 1.392, C29 1.395
C25: H11 1.090, H18 1.089, P21 1.838, H26 1.090
C27: H4 1.090, P21 1.839, H23 1.089, H30 1.090
C29: C6 1.389, H13 1.081, C24 1.395

Double bonds: C15=C20, N16=C17
Aromatic bonds: C5:C8, C5:C24, C6:C9, C6:C29, C8:C9, C24:C29

SMILES: CP(C)/C=C\C=N\Cc1ccccc1

Atoms in the order of the SMILES: C25, P21, C27, C20, C15, C17, N16, C3, C24, C5, C8, C9, C6, C29

---

atom  x (Å)   y (Å)   z (Å)
O1    -1.387  -2.588  -0.446
H2    0.082   -2.549  2.126
S3    0.081   -2.425  -0.207
H4    0.758   -1.445  -2.216
O5    -1.603  -0.304  -1.817
H6    -0.650  1.549   2.371
H7    1.579   -0.672  -0.844
H8    1.249   -1.325  1.564
C9    -0.390  0.122   -1.351
C10   0.245   -1.726  1.436
O11   -0.634  0.795   -0.096
C12   0.135   1.114   -2.323
C13   0.386   1.452   0.512
H14   -1.813  -1.142  -1.355
H15   -0.517  -0.964  1.572
H16   0.719   2.681   2.204
N17   0.551   1.858   -3.104
H18   -0.823  2.973   1.359
O19   1.526   1.405   0.134
C20   0.622   -1.026  -1.219
C21   -0.118  2.216   1.696

Bonds of each atom but hydrogen, with their lengths:
O1: S3 1.496
S3: O1 1.496, C10 1.793, C20 1.809
O5: C9 1.367, H14 0.980
C9: O5 1.367, O11 1.445, C12 1.485, C20 1.536
C10: H2 1.086, S3 1.793, H8 1.089, H15 1.086
O11: C9 1.445, C13 1.357
C12: C9 1.485, N17 1.156
C13: O11 1.357, O19 1.202, C21 1.497
N17: C12 1.156
O19: C13 1.202
C20: S3 1.809, H4 1.090, H7 1.087, C9 1.536
C21: H6 1.088, C13 1.497, H16 1.084, H18 1.088

Double bonds: O1=S3, C13=O19
Triple bond: C12#N17

SMILES: CC(=O)O[C@@](O)(C#N)C[S@@](C)=O

Atoms in the order of the SMILES: C21, C13, O19, O11, C9, O5, C12, N17, C20, S3, C10, O1